Reaction enthalpies from bond strengths, computed (isolated molecules, 298.15 K, bond dissociation enthalpies in kJ/mol, ±2 kJ/mol)

CC(=O)c1cc2cccc(S)c2[nH]1 + F -> Fc1cc2cccc(S)c2[nH]1 + CC=O
Broken: C-C in CC(=O)c1cc2cccc(S)c2[nH]1 453.8, F-H in F 570.3
Formed: C-F in Fc1cc2cccc(S)c2[nH]1 542.8, C-H in CC=O 372.9
ΔH = 1024.1 - 915.7 = 108.4 kJ/mol